Acidities of CSC1(CC(=O)Nc2ncon2)CC1, calculated (isolated molecules, 298.15 K, machine-learned potential, ±2 kJ/mol)

{"ion_formed": "CSC1(CC(=O)[N-]c2ncon2)CC1", "atom": "N", "deprotonation_enthalpy_kj_per_mol": 1417.5}
{"ion_formed": "CSC1([CH-]C(=O)Nc2ncon2)CC1", "atom": "C", "deprotonation_enthalpy_kj_per_mol": 1472.9}